**Bond dissociation enthalpies, computed (isolated molecules, 298.15 K, machine-learned potential, ±2 kJ/mol)**

O=C(O)c1cc(B(O)O)no1

bond	radicals formed	bond dissociation enthalpy (kJ/mol)
B-O	O=C(O)c1cc([B]O)no1 + [OH]	642.8
C-B	O=C(O)c1c[c]no1 + O[B]O	527.7
C-H	O=C(O)c1[c]c(B(O)O)no1 + [H]	513.8
O-H	[O]B(O)c1cc(C(=O)O)on1 + [H]	496.8
O-H	[O]C(=O)c1cc(B(O)O)no1 + [H]	466.5
C-O	O=[C]c1cc(B(O)O)no1 + [OH]	458.5
C-C	O=[C]O + OB(O)c1c[c]on1	454.6

O=C(O)c1cc(CCO)on1

bond	radicals formed	bond dissociation enthalpy (kJ/mol)
C-H	O=C(O)c1[c]c(CCO)on1 + [H]	515.5
C-C	O=C(O)c1c[c]on1 + [CH2]CO	475.1
O-H	[O]C(=O)c1cc(CCO)on1 + [H]	467.0
C-O	O=[C]c1cc(CCO)on1 + [OH]	459.5
C-C	O=[C]O + OCCc1c[c]no1	446.8
O-H	[O]CCc1cc(C(=O)O)no1 + [H]	443.4
C-H	O=C(O)c1cc(C[CH]O)on1 + [H]	399.4
C-O	[CH2]Cc1cc(C(=O)O)no1 + [OH]	397.4
C-H	O=C(O)c1cc([CH]CO)on1 + [H]	374.0
C-C	[CH2]c1cc(C(=O)O)no1 + [CH2]O	314.0

O=C(O)c1cc(Cc2ccccc2)no1

bond	radicals formed	bond dissociation enthalpy (kJ/mol)
C-H	O=C(O)c1[c]c(Cc2ccccc2)no1 + [H]	512.5
C-H	O=C(O)c1cc(Cc2cc[c]cc2)no1 + [H]	473.0
C-H	O=C(O)c1cc(Cc2c[c]ccc2)no1 + [H]	471.8
C-H	O=C(O)c1cc(Cc2[c]cccc2)no1 + [H]	471.6
O-H	[O]C(=O)c1cc(Cc2ccccc2)no1 + [H]	465.7
C-O	O=[C]c1cc(Cc2ccccc2)no1 + [OH]	458.6
C-C	O=[C]O + [c]1cc(Cc2ccccc2)no1	453.5
C-C	O=C(O)c1c[c]no1 + [CH2]c1ccccc1	410.9
C-C	[CH2]c1cc(C(=O)O)on1 + [c]1ccccc1	394.9
C-H	O=C(O)c1cc([CH]c2ccccc2)no1 + [H]	354.4

O=C(O)c1cc(O)on1

bond	radicals formed	bond dissociation enthalpy (kJ/mol)
C-H	O=C(O)c1[c]c(O)on1 + [H]	521.5
C-O	O=C(O)c1c[c]on1 + [OH]	500.8
O-H	[O]C(=O)c1cc(O)on1 + [H]	467.2
C-O	O=[C]c1cc(O)on1 + [OH]	459.4
C-C	O=[C]O + Oc1c[c]no1	443.9
O-H	[O]c1cc(C(=O)O)no1 + [H]	333.9

O=C(O)c1cc(S)no1

bond	radicals formed	bond dissociation enthalpy (kJ/mol)
C-H	O=C(O)c1[c]c(S)no1 + [H]	514.4
O-H	[O]C(=O)c1cc(S)no1 + [H]	467.8
C-O	O=[C]c1cc(S)no1 + [OH]	459.4
C-C	O=[C]O + Sc1c[c]on1	452.4
C-S	O=C(O)c1c[c]no1 + [SH]	386.7
S-H	O=C(O)c1cc([S])no1 + [H]	356.2

O=C(O)c1ccno1

bond	radicals formed	bond dissociation enthalpy (kJ/mol)
C-H	O=C(O)c1[c]cno1 + [H]	512.9
C-H	O=C(O)c1c[c]no1 + [H]	492.9
O-H	[O]C(=O)c1ccno1 + [H]	467.2
C-O	O=[C]c1ccno1 + [OH]	459.2
C-C	O=[C]O + [c]1ccno1	454.6

O=Cc1cc(Br)no1

bond	radicals formed	bond dissociation enthalpy (kJ/mol)
C-H	O=Cc1[c]c(Br)no1 + [H]	517.4
C-C	[CH]=O + Brc1c[c]on1	424.7
C-H	O=[C]c1cc(Br)no1 + [H]	387.6
C-Br	O=Cc1c[c]no1 + [Br]	348.3

O=Cc1cc(C(=O)O)on1

bond	radicals formed	bond dissociation enthalpy (kJ/mol)
C-H	O=Cc1[c]c(C(=O)O)on1 + [H]	518.6
O-H	[O]C(=O)c1cc(C=O)no1 + [H]	469.1
C-O	O=[C]c1cc(C=O)no1 + [OH]	459.8
C-C	O=Cc1c[c]on1 + O=[C]O	454.1
C-C	[CH]=O + O=C(O)c1c[c]no1	422.2
C-H	O=[C]c1cc(C(=O)O)on1 + [H]	389.7